# Geometry and vibrations of NCc1ccc2ccccc2c1, C11H11N (computed, gas phase, Å, at the energy minimum)

23
NCc1ccc2ccccc2c1 C11H11N
C 1.95 -2.58 -1.49
N -2.47 2.78 0.78
H -0.10 2.79 -0.60
C 0.31 -1.00 0.15
C 1.82 -1.24 -1.76
H -1.96 1.42 2.36
C 0.03 1.73 -0.40
C 0.46 -2.39 0.40
C -0.65 1.16 0.71
C 1.27 -3.16 -0.41
H -3.13 2.14 0.35
C -0.51 -0.18 0.96
H -3.01 3.40 1.36
C -1.51 2.04 1.58
C 0.83 0.97 -1.20
C 0.99 -0.42 -0.95
H 1.38 -4.21 -0.20
H -1.03 -0.63 1.80
H 1.35 1.41 -2.04
H -0.87 2.77 2.09
H 2.34 -0.79 -2.60
H -0.06 -2.83 1.23
H 2.59 -3.19 -2.12

Harmonic vibrations (cm^-1): 49, 100, 177, 196, 231, 298, 342, 401, 401, 476, 491, 522, 561, 626, 656, 718, 757, 781, 783, 831, 846, 873, 891, 909, 968, 970, 988, 996, 998, 1039, 1071, 1146, 1159, 1171, 1176, 1199, 1233, 1276, 1290, 1306, 1391, 1395, 1416, 1432, 1475, 1508, 1515, 1550, 1624, 1648, 1658, 1684, 2997, 3057, 3160, 3173, 3174, 3177, 3192, 3201, 3205, 3502, 3591
Zero-point energy: 506 kJ/mol
Entropy at 298.15 K (vibrations below 60 cm^-1 counted as 60): 404.3 J/(mol K)
Rotational constants (GHz): 2.625, 0.570, 0.482